**Torsional profiles (calculated, isolated molecules, the rest relaxed at each angle, atoms numbered as in the SMILES, hydrogens last, machine-learned potential, ±0.1 kcal/mol)**

**O=C=NCCCl**

{"c2_n3_c4_c5_angle_degrees": -150, "relative_energy_kcal_per_mol": 0.1}
{"c2_n3_c4_c5_angle_degrees": -120, "relative_energy_kcal_per_mol": 0.1}
{"c2_n3_c4_c5_angle_degrees": -90, "relative_energy_kcal_per_mol": 0.0}
{"c2_n3_c4_c5_angle_degrees": -60, "relative_energy_kcal_per_mol": 0.0}
{"c2_n3_c4_c5_angle_degrees": -30, "relative_energy_kcal_per_mol": 0.1}
{"c2_n3_c4_c5_angle_degrees": 0, "relative_energy_kcal_per_mol": 0.2}
{"c2_n3_c4_c5_angle_degrees": 30, "relative_energy_kcal_per_mol": 0.1}
{"c2_n3_c4_c5_angle_degrees": 60, "relative_energy_kcal_per_mol": 0.0}
{"c2_n3_c4_c5_angle_degrees": 90, "relative_energy_kcal_per_mol": 0.0}
{"c2_n3_c4_c5_angle_degrees": 120, "relative_energy_kcal_per_mol": 0.1}
{"c2_n3_c4_c5_angle_degrees": 150, "relative_energy_kcal_per_mol": 0.1}
{"c2_n3_c4_c5_angle_degrees": 180, "relative_energy_kcal_per_mol": 0.1}

**O=C(O)/C=C/[SiH3]**

{"o1_c2_c4_c5_angle_degrees": -150, "relative_energy_kcal_per_mol": 1.2}
{"o1_c2_c4_c5_angle_degrees": -120, "relative_energy_kcal_per_mol": 3.7}
{"o1_c2_c4_c5_angle_degrees": -90, "relative_energy_kcal_per_mol": 5.7}
{"o1_c2_c4_c5_angle_degrees": -60, "relative_energy_kcal_per_mol": 3.8}
{"o1_c2_c4_c5_angle_degrees": -30, "relative_energy_kcal_per_mol": 1.1}
{"o1_c2_c4_c5_angle_degrees": 0, "relative_energy_kcal_per_mol": 0.0}
{"o1_c2_c4_c5_angle_degrees": 30, "relative_energy_kcal_per_mol": 1.1}
{"o1_c2_c4_c5_angle_degrees": 60, "relative_energy_kcal_per_mol": 3.8}
{"o1_c2_c4_c5_angle_degrees": 90, "relative_energy_kcal_per_mol": 5.7}
{"o1_c2_c4_c5_angle_degrees": 120, "relative_energy_kcal_per_mol": 3.7}
{"o1_c2_c4_c5_angle_degrees": 150, "relative_energy_kcal_per_mol": 1.2}
{"o1_c2_c4_c5_angle_degrees": 180, "relative_energy_kcal_per_mol": 0.3}

**O=CN1C(=O)CC(=O)NC1=O**

{"o1_c2_n3_c4_angle_degrees": -150, "relative_energy_kcal_per_mol": 1.1}
{"o1_c2_n3_c4_angle_degrees": -120, "relative_energy_kcal_per_mol": 2.7}
{"o1_c2_n3_c4_angle_degrees": -90, "relative_energy_kcal_per_mol": 3.9}
{"o1_c2_n3_c4_angle_degrees": -60, "relative_energy_kcal_per_mol": 1.9}
{"o1_c2_n3_c4_angle_degrees": -30, "relative_energy_kcal_per_mol": 0.2}
{"o1_c2_n3_c4_angle_degrees": 0, "relative_energy_kcal_per_mol": 0.3}
{"o1_c2_n3_c4_angle_degrees": 30, "relative_energy_kcal_per_mol": 0.2}
{"o1_c2_n3_c4_angle_degrees": 60, "relative_energy_kcal_per_mol": 1.9}
{"o1_c2_n3_c4_angle_degrees": 90, "relative_energy_kcal_per_mol": 3.9}
{"o1_c2_n3_c4_angle_degrees": 120, "relative_energy_kcal_per_mol": 2.7}
{"o1_c2_n3_c4_angle_degrees": 150, "relative_energy_kcal_per_mol": 1.1}
{"o1_c2_n3_c4_angle_degrees": 180, "relative_energy_kcal_per_mol": 1.1}

**Oc1cc([SiH3])ccn1**

{"h9_o1_c2_c3_angle_degrees": -150, "relative_energy_kcal_per_mol": 2.0}
{"h9_o1_c2_c3_angle_degrees": -120, "relative_energy_kcal_per_mol": 6.1}
{"h9_o1_c2_c3_angle_degrees": -90, "relative_energy_kcal_per_mol": 8.7}
{"h9_o1_c2_c3_angle_degrees": -60, "relative_energy_kcal_per_mol": 8.1}
{"h9_o1_c2_c3_angle_degrees": -30, "relative_energy_kcal_per_mol": 6.0}
{"h9_o1_c2_c3_angle_degrees": 0, "relative_energy_kcal_per_mol": 4.9}
{"h9_o1_c2_c3_angle_degrees": 30, "relative_energy_kcal_per_mol": 6.0}
{"h9_o1_c2_c3_angle_degrees": 60, "relative_energy_kcal_per_mol": 8.1}
{"h9_o1_c2_c3_angle_degrees": 90, "relative_energy_kcal_per_mol": 8.7}
{"h9_o1_c2_c3_angle_degrees": 120, "relative_energy_kcal_per_mol": 6.1}
{"h9_o1_c2_c3_angle_degrees": 150, "relative_energy_kcal_per_mol": 2.0}
{"h9_o1_c2_c3_angle_degrees": 180, "relative_energy_kcal_per_mol": 0.0}

**CC(=O)OC1C=CCC=C1**

{"c2_o4_c5_c6_angle_degrees": -150, "relative_energy_kcal_per_mol": 0.0}
{"c2_o4_c5_c6_angle_degrees": -120, "relative_energy_kcal_per_mol": 0.7}
{"c2_o4_c5_c6_angle_degrees": -90, "relative_energy_kcal_per_mol": 0.1}
{"c2_o4_c5_c6_angle_degrees": -60, "relative_energy_kcal_per_mol": 0.9}
{"c2_o4_c5_c6_angle_degrees": -30, "relative_energy_kcal_per_mol": 5.0}
{"c2_o4_c5_c6_angle_degrees": 0, "relative_energy_kcal_per_mol": 7.2}
{"c2_o4_c5_c6_angle_degrees": 30, "relative_energy_kcal_per_mol": 5.0}
{"c2_o4_c5_c6_angle_degrees": 60, "relative_energy_kcal_per_mol": 0.9}
{"c2_o4_c5_c6_angle_degrees": 90, "relative_energy_kcal_per_mol": 0.1}
{"c2_o4_c5_c6_angle_degrees": 120, "relative_energy_kcal_per_mol": 0.7}
{"c2_o4_c5_c6_angle_degrees": 150, "relative_energy_kcal_per_mol": 0.0}
{"c2_o4_c5_c6_angle_degrees": 180, "relative_energy_kcal_per_mol": 1.3}